One bond to hydrogen stretched or pressed, calculated positions (Å) and forces (meV/Å, ±9). Atoms in the order of the SMILES, hydrogens last

| molecule | bond | relaxed length (Å) | length (Å) | force on H, away from its neighbour (meV/Å) | energy above the relaxed shape (meV) |
| --- | --- | --- | --- | --- | --- |
| C=C[C@H](Cl)OC(=O)CCF | C9–H17 | 1.087 | 1.197 | -2678 | 162 |
| Oc1ncccc1C1CCC1 | C9–H18 | 1.086 | 1.195 | -2686 | 163 |
| N[C@H]1[C@@H]2CCC[C@H]12 | C3–H11 | 1.078 | 1.294 | -4140 | 547 |
| C=C[C@H](OC/C=C/[S@](C)=O)B(O)O | C7–H21 | 1.083 | 1.300 | -4145 | 550 |

**C=C[C@H](Cl)OC(=O)CCF**

18
positions, forces
C -1.704 2.134 2.307 -24 19 39
C -1.730 1.743 1.037 13 -15 -39
C -0.486 1.536 0.252 -50 4 -2
Cl -0.404 2.723 -1.091 -4 -3 -1
O -0.523 0.234 -0.296 4 3 -1
C 0.682 -0.302 -0.623 -15 -2 -7
O 1.730 0.242 -0.423 8 29 18
C 0.502 -1.639 -1.290 115 58 -6
C 1.676 -2.547 -1.030 2096 1087 -377
F 1.671 -2.920 0.306 36 52 -121
H -0.769 2.321 2.820 0 -11 -10
H -2.617 2.282 2.865 20 1 -11
H -2.658 1.559 0.511 12 7 11
H 0.418 1.676 0.833 20 -2 10
H 0.418 -1.451 -2.362 5 -6 0
H -0.427 -2.097 -0.961 0 -22 18
H 2.711 -1.987 -1.249 -2321 -1249 472
H 1.606 -3.455 -1.627 85 51 9

**Oc1ncccc1C1CCC1**

22
positions, forces
O -2.096 -1.178 0.683 5 11 17
C -1.498 -0.890 -0.495 -26 -26 -34
N -1.977 -1.480 -1.573 24 20 17
C -1.392 -1.189 -2.746 -2 9 37
C -0.334 -0.310 -2.859 13 -2 -31
C 0.152 0.295 -1.699 -21 -24 1
C -0.422 0.013 -0.472 17 -5 -5
C 0.038 0.598 0.822 -72 -11 50
C 0.639 -0.335 1.906 -1538 -825 1705
C 1.588 0.819 2.289 -36 19 90
C 1.342 1.421 0.889 4 -48 -8
H -2.801 -1.801 0.473 -14 -10 -12
H -1.802 -1.688 -3.613 -9 -8 -21
H 0.103 -0.103 -3.825 -7 3 17
H 0.979 0.989 -1.754 17 17 0
H -0.777 1.166 1.276 7 4 -8
H 1.184 -1.156 1.438 -59 -44 67
H -0.105 -0.770 2.734 1685 940 -1869
H 1.151 1.444 3.068 20 -12 -21
H 2.611 0.572 2.561 -5 -9 1
H 2.078 1.042 0.180 2 2 -3
H 1.272 2.502 0.789 -7 -1 8

**N[C@H]1[C@@H]2CCC[C@H]12**

18
positions, forces
N -0.428 -2.506 0.510 7 19 5
C 0.093 -1.219 0.125 -136 -97 -46
C -0.916 -0.248 -0.417 -3473 -1298 -412
C -0.403 0.882 -1.283 -135 -7 -75
C 0.812 1.440 -0.524 24 -2 19
C 0.512 1.182 0.962 -23 18 -5
C -0.349 -0.062 0.973 -118 -3 5
H -0.450 -3.133 -0.282 -10 9 -15
H 0.157 -2.931 1.215 36 -18 37
H 1.097 -1.178 -0.290 -17 -5 -27
H -2.120 -0.696 -0.575 3856 1422 495
H -0.144 0.564 -2.294 -7 -3 8
H -1.180 1.644 -1.366 5 1 1
H 1.712 0.902 -0.819 -1 -7 -2
H 0.988 2.494 -0.736 -21 -21 -1
H -0.060 2.011 1.382 -3 7 3
H 1.424 1.080 1.551 3 -10 4
H -0.945 -0.303 1.841 11 -4 3

**C=C[C@H](OC/C=C/[S@](C)=O)B(O)O**

26
positions, forces
C 0.568 2.501 -0.694 -18 -8 39
C 0.022 2.699 0.504 19 16 -15
C -0.552 1.616 1.371 26 -19 8
O -0.268 0.307 0.879 -15 56 38
C 1.026 -0.137 1.211 -1 21 9
C 1.346 -1.391 0.471 -224 121 -40
C 0.564 -1.940 -0.456 -3323 1359 -1036
S 1.029 -3.471 -1.212 -268 53 -56
C 1.003 -2.860 -2.902 34 -26 -1
O -0.129 -4.388 -1.092 105 7 -13
B -2.134 1.740 1.486 -16 32 20
O -2.661 2.923 1.895 -6 -8 -1
O -2.931 0.686 1.194 -8 -18 -17
H 0.646 1.508 -1.116 -1 -5 -5
H 0.941 3.330 -1.276 6 7 -10
H -0.065 3.701 0.907 0 -9 -9
H -0.134 1.723 2.383 -5 5 -3
H 1.093 -0.325 2.290 -2 -2 -5
H 1.770 0.630 0.968 -1 1 -7
H 2.286 -1.868 0.728 -2 -35 -19
H -0.592 -1.453 -0.796 3686 -1547 1095
H 1.201 -3.712 -3.547 8 -2 4
H 1.773 -2.101 -3.024 1 4 1
H 0.014 -2.456 -3.109 -15 2 19
H -3.619 2.895 1.942 16 0 -7
H -2.395 -0.071 0.939 4 -8 10